## Conformers (computed, isolated molecules, atoms numbered as in the SMILES, hydrogens last, from a machine-learned potential, ±0.004 eV)

### C#CC[P@@](C)c1nsc(C(=O)OCC(F)F)n1

conformer,shape,energy above the lowest (eV)
1,C2-C3-P4-C5 -47°; C3-P4-C6-N7 -129°; S8-C9-C10-O11 -3°; C9-C10-O12-C13 -180°; C10-O12-C13-C14 175°,0.000
2,C2-C3-P4-C5 -46°; C3-P4-C6-N7 45°; S8-C9-C10-O11 1°; C9-C10-O12-C13 -178°; C10-O12-C13-C14 -79°,0.021
3,C2-C3-P4-C5 -47°; C3-P4-C6-N7 49°; S8-C9-C10-O11 0°; C9-C10-O12-C13 177°; C10-O12-C13-C14 80°,0.025
4,C2-C3-P4-C5 69°; C3-P4-C6-N7 26°; S8-C9-C10-O11 3°; C9-C10-O12-C13 179°; C10-O12-C13-C14 -174°,0.053
5,C2-C3-P4-C5 69°; C3-P4-C6-N7 29°; S8-C9-C10-O11 2°; C9-C10-O12-C13 178°; C10-O12-C13-C14 80°,0.054

### C#CC[P@@](CB(O)O)[C@@H]1C[C@@H]2CC[C@H](C=O)[C@H](C#C)[C@H]2C[C@H]1N

conformer,shape,energy above the lowest (eV)
1,C2-C3-P4-C5 -174°; C3-P4-C5-B6 159°; P4-C5-B6-O7 -112°; C5-B6-O7-H29 179°; C5-B6-O8-H30 -1°; P4 on C9 equatorial; C12 on C11 equatorial; C17 on C20 equatorial; N23 on C22 equatorial; C10 on C11 equatorial; C15 on C14 axial; C18 on C17 equatorial; C21 on C20 equatorial,0.000
2,C2-C3-P4-C5 -171°; C3-P4-C5-B6 174°; P4-C5-B6-O7 -129°; C5-B6-O7-H29 -180°; C5-B6-O8-H30 -3°; P4 on C9 equatorial; C12 on C11 equatorial; C17 on C20 equatorial; N23 on C22 equatorial; C10 on C11 equatorial; C15 on C14 axial; C18 on C17 equatorial; C21 on C20 equatorial,0.014
3,C2-C3-P4-C5 -169°; C3-P4-C5-B6 57°; P4-C5-B6-O7 -70°; C5-B6-O7-H29 -179°; C5-B6-O8-H30 1°; P4 on C9 equatorial; C12 on C11 equatorial; C17 on C20 equatorial; N23 on C22 equatorial; C10 on C11 equatorial; C15 on C14 axial; C18 on C17 equatorial; C21 on C20 equatorial,0.124
4,C2-C3-P4-C5 -63°; C3-P4-C5-B6 -76°; P4-C5-B6-O7 -100°; C5-B6-O7-H29 177°; C5-B6-O8-H30 180°,0.404

### C#CC[P@@](CB(O)O)[C@@H]1C[C@H]2CC[C@H](C=O)[C@H](C#C)[C@@H]2C[C@@H]1N

conformer,shape,energy above the lowest (eV)
1,C2-C3-P4-C5 -48°; C3-P4-C5-B6 -56°; P4-C5-B6-O7 88°; C5-B6-O7-H29 -2°; C5-B6-O8-H30 179°; P4 on C9 axial; C12 on C11 equatorial; C17 on C20 equatorial; N23 on C22 equatorial; C10 on C11 equatorial; C15 on C14 equatorial; C18 on C17 axial; C21 on C20 equatorial,0.000
2,C2-C3-P4-C5 -55°; C3-P4-C5-B6 -74°; P4-C5-B6-O7 -33°; C5-B6-O7-H29 3°; C5-B6-O8-H30 178°; P4 on C9 axial; C12 on C11 equatorial; C17 on C20 equatorial; N23 on C22 equatorial; C10 on C11 equatorial; C15 on C14 equatorial; C18 on C17 axial; C21 on C20 equatorial,0.122
3,C2-C3-P4-C5 179°; C3-P4-C5-B6 -173°; P4-C5-B6-O7 -129°; C5-B6-O7-H29 -177°; C5-B6-O8-H30 -179°; P4 on C9 axial; C12 on C11 equatorial; C17 on C20 equatorial; N23 on C22 equatorial; C10 on C11 equatorial; C15 on C14 equatorial; C18 on C17 axial; C21 on C20 equatorial,0.357

### C#CC[P@@](CB(O)O)[C@H]1C[C@@H]2CC[C@H](C=O)[C@@H](C#C)[C@@H]2C[C@H]1N

conformer,shape,energy above the lowest (eV)
1,C2-C3-P4-C5 177°; C3-P4-C5-B6 -168°; P4-C5-B6-O7 59°; C5-B6-O7-H29 -16°; C5-B6-O8-H30 -173°,0.000
2,C2-C3-P4-C5 -74°; C3-P4-C5-B6 43°; P4-C5-B6-O7 83°; C5-B6-O7-H29 -177°; C5-B6-O8-H30 172°,0.075
3,C2-C3-P4-C5 -47°; C3-P4-C5-B6 -58°; P4-C5-B6-O7 -87°; C5-B6-O7-H29 0°; C5-B6-O8-H30 -1°,0.090
4,C2-C3-P4-C5 -29°; C3-P4-C5-B6 -180°; P4-C5-B6-O7 -144°; C5-B6-O7-H29 -1°; C5-B6-O8-H30 -2°,0.092
5,C2-C3-P4-C5 58°; C3-P4-C5-B6 46°; P4-C5-B6-O7 -82°; C5-B6-O7-H29 1°; C5-B6-O8-H30 3°,0.133

### C#CC[P@@](CC(C)(C)C)c1nnc(CO)nc1/C=C\C=O

conformer,shape,energy above the lowest (eV)
1,C2-C3-P4-C5 -34°; C3-P4-C5-C6 -95°; P4-C5-C6-C7 -67°; C3-P4-C10-N11 10°; N12-C13-C14-O15 -164°; hydrogen bond O15-H···N16 2.19 Å,0.000
2,C2-C3-P4-C5 -168°; C3-P4-C5-C6 -99°; P4-C5-C6-C7 56°; C3-P4-C10-N11 -66°; N12-C13-C14-O15 -164°; hydrogen bond O15-H···N16 2.18 Å,0.040
3,C2-C3-P4-C5 74°; C3-P4-C5-C6 -171°; P4-C5-C6-C7 65°; C3-P4-C10-N11 -66°; N12-C13-C14-O15 -168°; hydrogen bond O15-H···N16 2.08 Å,0.088
4,C2-C3-P4-C5 -53°; C3-P4-C5-C6 -161°; P4-C5-C6-C7 -176°; C3-P4-C10-N11 -105°; N12-C13-C14-O15 171°; hydrogen bond O15-H···N16 2.06 Å,0.106
5,C2-C3-P4-C5 72°; C3-P4-C5-C6 -172°; P4-C5-C6-C7 64°; C3-P4-C10-N11 -44°; N12-C13-C14-O15 -121°,0.111